## Computed tautomeric equilibria (isolated molecules, 298.15 K, from a machine-learned potential, ±0.02 eV)

tautomer A: tautomer B, ΔH (A to B) (eV), ΔG (A to B) (eV), B at equilibrium (%)
CSc1nc[nH]n1: CSc1nnc[nH]1, 0.216, 0.201, <1
CSc1nc[nH]n1: CSc1ncn[nH]1, -0.033, -0.045, 85
CC(=O)Nc1cocc1OC(C)=O: C=C(O)Oc1cocc1NC(C)=O, 1.098, 1.157, <1
CC(=O)Nc1cocc1OC(C)=O: C=C(O)Oc1cocc1N=C(C)O, 1.698, 1.756, <1
CC(=O)Nc1cocc1OC(C)=O: CC(=O)Oc1cocc1N=C(C)O, 0.507, 0.530, <1
CC(=O)Nc1cocc1OC(C)=O: C=C(O)Nc1cocc1OC(C)=O, 1.106, 1.117, <1
CC(=O)OC(C)(C)C[N+](=O)[O-]: C=C(O)OC(C)(C)C[N+](=O)[O-], 1.124, 1.179, <1
CC(=O)OC(C)(C)C[N+](=O)[O-]: C=C(O)OC(C)(C)C=[N+]([O-])O, 1.688, 1.729, <1
CC(=O)OC(C)(C)C[N+](=O)[O-]: CC(=O)OC(C)(C)C=[N+]([O-])O, 0.572, 0.554, <1